Reaction energies, computed (isolated molecules, 298.15 K, from a machine-learned potential, ±0.6 kcal/mol):

{"reaction": "CCC(C)COB(O)O → OB(O)OCC1CCC1 + [H][H] (hydrogen)", "type": "reverse of the opening of the four-membered ring with hydrogen", "heat_of_reaction_kcal_per_mol": 35.2, "gibbs_energy_of_reaction_kcal_per_mol": 28.0, "log10_k": -20.5}
{"reaction": "Sc1nccc(OCCl)n1 + Cl (hydrogen chloride) → COc1ccnc(S)n1 + ClCl (chlorine)", "type": "reverse of the chlorination of a saturated carbon", "heat_of_reaction_kcal_per_mol": 28.4, "gibbs_energy_of_reaction_kcal_per_mol": 27.8, "log10_k": -20.4}